**Conformers, calculated (gas phase, atoms numbered as in the SMILES, hydrogens last, ±0.1 kcal/mol)**

**CN(C)[C@H]1C=N1**

conformer: shape | relative energy (kcal/mol)
1: C1-N2-C4-C5 -11° | 0.00
2: C1-N2-C4-C5 95° | 1.09

14
CN(C)[C@H]1C=N1 conformer 1, 0.00 kcal/mol
C -1.109 -0.457 -0.686
N 0.084 -0.592 0.128
C -0.231 -0.561 1.547
C 1.129 0.308 -0.191
C 1.149 1.125 -1.371
N 0.851 1.838 -0.376
H -1.642 0.486 -0.512
H -1.782 -1.281 -0.456
H -0.847 -0.516 -1.741
H 0.684 -0.680 2.125
H -0.709 0.380 1.845
H -0.899 -1.386 1.788
H 2.047 0.093 0.339
H 1.274 1.245 -2.438

14
CN(C)[C@H]1C=N1 conformer 2, 1.09 kcal/mol
C -0.288 -0.740 -1.274
N 0.033 0.306 -0.317
C -1.127 1.136 -0.035
C 0.544 -0.257 0.890
C 1.964 -0.385 1.101
N 1.493 0.610 1.709
H -0.640 -0.285 -2.198
H -1.069 -1.423 -0.909
H 0.605 -1.322 -1.494
H -1.957 0.561 0.400
H -1.475 1.596 -0.958
H -0.844 1.921 0.662
H -0.154 -0.851 1.482
H 2.914 -0.867 0.941

**CO[C@H]1CCC[C@H]1OCc1nc2ccnnc2c2ncccc12**

1: C1-O2-C3-C4 167°; C6-C7-O8-C9 -93°; C7-O8-C9-C10 -72°; O8-C9-C10-N11 125° | 0.00
2: C1-O2-C3-C4 80°; C6-C7-O8-C9 172°; C7-O8-C9-C10 60°; O8-C9-C10-N11 -124° | 0.80
3: C1-O2-C3-C4 66°; C6-C7-O8-C9 -155°; C7-O8-C9-C10 77°; O8-C9-C10-N11 -120° | 1.25
4: C1-O2-C3-C4 163°; C6-C7-O8-C9 -166°; C7-O8-C9-C10 66°; O8-C9-C10-N11 -124° | 1.41

**COc1cscn1**

1: C1-O2-C3-C4 -180° | 0.00
2: C1-O2-C3-C4 0° | 0.65

12
COc1cscn1 conformer 1, 0.00 kcal/mol
C -1.453 1.440 -0.271
O -0.845 0.721 0.799
C 0.106 -0.158 0.443
C 0.775 -0.929 1.356
S 1.901 -1.912 0.531
C 1.400 -1.230 -0.952
N 0.458 -0.328 -0.864
H -2.184 2.089 0.198
H -0.714 2.029 -0.811
H -1.941 0.760 -0.967
H 0.653 -0.950 2.423
H 1.844 -1.534 -1.886

12
COc1cscn1 conformer 2, 0.65 kcal/mol
C -1.146 1.091 -1.311
O -1.051 -0.244 -0.850
C -0.083 -0.458 0.056
C 0.805 0.450 0.571
S 1.826 -0.345 1.694
C 0.992 -1.811 1.385
N 0.025 -1.738 0.518
H -1.971 1.113 -2.013
H -1.349 1.773 -0.483
H -0.225 1.394 -1.813
H 0.908 1.498 0.359
H 1.269 -2.723 1.888

**O=C(Oc1ccccn1)C1CCSCC1**

1: O1-C2-O3-C4 -13°; C2-O3-C4-C5 107°; O1-C2-C10-C11 128°; C2 on C10 axial | 0.00
2: O1-C2-O3-C4 -5°; C2-O3-C4-C5 77°; O1-C2-C10-C11 -20°; C2 on C10 equatorial | 0.16
3: O1-C2-O3-C4 4°; C2-O3-C4-C5 -90°; O1-C2-C10-C11 118°; C2 on C10 equatorial | 0.81
4: O1-C2-O3-C4 -140°; C2-O3-C4-C5 -156°; O1-C2-C10-C11 -65°; C2 on C10 equatorial | 2.87
5: O1-C2-O3-C4 -155°; C2-O3-C4-C5 -142°; O1-C2-C10-C11 10°; C2 on C10 equatorial | 3.08

**O=[N+]([O-])C[C@H](Br)c1ccccc1**

1: O1-N2-C4-C5 -135°; N2-C4-C5-Br6 -176°; C4-C5-C7-C8 -119° | 0.00
2: O1-N2-C4-C5 -47°; N2-C4-C5-Br6 -64°; C4-C5-C7-C8 -117° | 0.43
3: O1-N2-C4-C5 99°; N2-C4-C5-Br6 75°; C4-C5-C7-C8 -99° | 3.49
4: O1-N2-C4-C5 -130°; N2-C4-C5-Br6 45°; C4-C5-C7-C8 13° | 5.23

**C=CCOC(=O)c1ccccc1**

1: C1-C2-C3-O4 118°; C2-C3-O4-C5 80°; C3-O4-C5-O6 -1°; O4-C5-C7-C8 1° | 0.00
2: C1-C2-C3-O4 -123°; C2-C3-O4-C5 -177°; C3-O4-C5-O6 0°; O4-C5-C7-C8 -180° | 0.10
3: C1-C2-C3-O4 0°; C2-C3-O4-C5 -180°; C3-O4-C5-O6 0°; O4-C5-C7-C8 -180° | 0.19
4: C1-C2-C3-O4 -2°; C2-C3-O4-C5 -90°; C3-O4-C5-O6 -3°; O4-C5-C7-C8 -3° | 0.33